Calculated bond strengths (gas phase, 298.15 K, from a machine-learned potential, ±3 kJ/mol)

CCOc1ccc2ccnc(C(C)(C)CNO)c2c1

{"bond": "N-O", "radicals_formed": "CCOc1ccc2ccnc(C(C)(C)C[NH])c2c1 + hydroxyl radical ([OH])", "bond_dissociation_enthalpy_kj_per_mol": 261.1}
{"bond": "C-O", "radicals_formed": "ethyl radical ([CH2]C) + CC(C)(CNO)c1nccc2ccc([O])cc12", "bond_dissociation_enthalpy_kj_per_mol": 273.1}
{"bond": "C-N", "radicals_formed": "[CH2]C(C)(C)c1nccc2ccc(OCC)cc12 + [NH]O", "bond_dissociation_enthalpy_kj_per_mol": 283.2}
{"bond": "C-C", "radicals_formed": "CCOc1ccc2ccnc([C](C)C)c2c1 + [CH2]NO", "bond_dissociation_enthalpy_kj_per_mol": 291.7}
{"bond": "O-H", "radicals_formed": "CCOc1ccc2ccnc(C(C)(C)CN[O])c2c1 + hydrogen atom ([H])", "bond_dissociation_enthalpy_kj_per_mol": 299.8}
{"bond": "C-C", "radicals_formed": "CCOc1ccc2ccnc([C](C)CNO)c2c1 + methyl radical ([CH3])", "bond_dissociation_enthalpy_kj_per_mol": 307.4}
{"bond": "N-H", "radicals_formed": "CCOc1ccc2ccnc(C(C)(C)C[N]O)c2c1 + hydrogen atom ([H])", "bond_dissociation_enthalpy_kj_per_mol": 340.1}
{"bond": "C-C", "radicals_formed": "methyl radical ([CH3]) + [CH2]Oc1ccc2ccnc(C(C)(C)CNO)c2c1", "bond_dissociation_enthalpy_kj_per_mol": 369.1}
{"bond": "C-C", "radicals_formed": "CCOc1ccc2ccn[c]c2c1 + C[C](C)CNO", "bond_dissociation_enthalpy_kj_per_mol": 374.9}
{"bond": "C-H", "radicals_formed": "CCOc1ccc2ccnc(C(C)(C)[CH]NO)c2c1 + hydrogen atom ([H])", "bond_dissociation_enthalpy_kj_per_mol": 379.6}
{"bond": "C-H", "radicals_formed": "C[CH]Oc1ccc2ccnc(C(C)(C)CNO)c2c1 + hydrogen atom ([H])", "bond_dissociation_enthalpy_kj_per_mol": 403.9}
{"bond": "C-H", "radicals_formed": "[CH2]C(C)(CNO)c1nccc2ccc(OCC)cc12 + hydrogen atom ([H])", "bond_dissociation_enthalpy_kj_per_mol": 413.1}
{"bond": "C-H", "radicals_formed": "[CH2]COc1ccc2ccnc(C(C)(C)CNO)c2c1 + hydrogen atom ([H])", "bond_dissociation_enthalpy_kj_per_mol": 425.4}
{"bond": "C-O", "radicals_formed": "CC[O] + CC(C)(CNO)c1nccc2cc[c]cc12", "bond_dissociation_enthalpy_kj_per_mol": 427.6}
{"bond": "C-H", "radicals_formed": "CCOc1ccc2c[c]nc(C(C)(C)CNO)c2c1 + hydrogen atom ([H])", "bond_dissociation_enthalpy_kj_per_mol": 453.7}
{"bond": "C-H", "radicals_formed": "CCOc1[c]c2c(C(C)(C)CNO)nccc2cc1 + hydrogen atom ([H])", "bond_dissociation_enthalpy_kj_per_mol": 453.7}
{"bond": "C-H", "radicals_formed": "CCOc1c[c]c2ccnc(C(C)(C)CNO)c2c1 + hydrogen atom ([H])", "bond_dissociation_enthalpy_kj_per_mol": 473.9}
{"bond": "C-H", "radicals_formed": "CCOc1ccc2[c]cnc(C(C)(C)CNO)c2c1 + hydrogen atom ([H])", "bond_dissociation_enthalpy_kj_per_mol": 475.6}
{"bond": "C-H", "radicals_formed": "CCOc1[c]cc2ccnc(C(C)(C)CNO)c2c1 + hydrogen atom ([H])", "bond_dissociation_enthalpy_kj_per_mol": 479.8}

O=c1cc(Cc2ccccc2)oc2ccccc12

{"bond": "C-H", "radicals_formed": "O=c1cc([CH]c2ccccc2)oc2ccccc12 + hydrogen atom ([H])", "bond_dissociation_enthalpy_kj_per_mol": 350.6}
{"bond": "C-C", "radicals_formed": "[CH2]c1cc(=O)c2ccccc2o1 + phenyl radical ([c]1ccccc1)", "bond_dissociation_enthalpy_kj_per_mol": 382.0}
{"bond": "C-C", "radicals_formed": "O=c1c[c]oc2ccccc12 + benzyl radical ([CH2]c1ccccc1)", "bond_dissociation_enthalpy_kj_per_mol": 393.9}
{"bond": "C-H", "radicals_formed": "O=c1cc(Cc2c[c]ccc2)oc2ccccc12 + hydrogen atom ([H])", "bond_dissociation_enthalpy_kj_per_mol": 471.9}
{"bond": "C-H", "radicals_formed": "O=c1cc(Cc2[c]cccc2)oc2ccccc12 + hydrogen atom ([H])", "bond_dissociation_enthalpy_kj_per_mol": 472.1}
{"bond": "C-H", "radicals_formed": "O=c1cc(Cc2ccccc2)oc2c[c]ccc12 + hydrogen atom ([H])", "bond_dissociation_enthalpy_kj_per_mol": 472.7}
{"bond": "C-H", "radicals_formed": "O=c1cc(Cc2cc[c]cc2)oc2ccccc12 + hydrogen atom ([H])", "bond_dissociation_enthalpy_kj_per_mol": 472.8}
{"bond": "C-H", "radicals_formed": "O=c1cc(Cc2ccccc2)oc2cc[c]cc12 + hydrogen atom ([H])", "bond_dissociation_enthalpy_kj_per_mol": 474.8}
{"bond": "C-H", "radicals_formed": "O=c1cc(Cc2ccccc2)oc2[c]cccc12 + hydrogen atom ([H])", "bond_dissociation_enthalpy_kj_per_mol": 481.4}
{"bond": "C-H", "radicals_formed": "O=c1cc(Cc2ccccc2)oc2ccc[c]c12 + hydrogen atom ([H])", "bond_dissociation_enthalpy_kj_per_mol": 482.5}
{"bond": "C-H", "radicals_formed": "O=c1[c]c(Cc2ccccc2)oc2ccccc12 + hydrogen atom ([H])", "bond_dissociation_enthalpy_kj_per_mol": 488.2}

O=Cc1cncnn1

{"bond": "C-C", "radicals_formed": "formyl radical ([CH]=O) + [c]1cncnn1", "bond_dissociation_enthalpy_kj_per_mol": 390.6}
{"bond": "C-H", "radicals_formed": "O=[C]c1cncnn1 + hydrogen atom ([H])", "bond_dissociation_enthalpy_kj_per_mol": 392.7}
{"bond": "C-H", "radicals_formed": "O=Cc1[c]ncnn1 + hydrogen atom ([H])", "bond_dissociation_enthalpy_kj_per_mol": 449.4}
{"bond": "C-H", "radicals_formed": "O=Cc1cn[c]nn1 + hydrogen atom ([H])", "bond_dissociation_enthalpy_kj_per_mol": 464.1}